Calculated enthalpies of homolysis (isolated molecules, 298.15 K, machine-learned potential, ±0.02 eV)

**N=C(CC(N)=O)C(N)=O**

bond: radicals formed, enthalpy of homolysis (eV)
- N-H: [NH]C(=O)C(=N)CC(N)=O + [H], 5.090
- N-H: [NH]C(=O)CC(=N)C(N)=O + [H], 4.979
- C-N: N=C([C]=O)CC(N)=O + [NH2], 4.679
- C-N: N=C(C[C]=O)C(N)=O + [NH2], 4.458
- N-H: [N]=C(CC(N)=O)C(N)=O + [H], 4.070
- C-C: N=[C]C(N)=O + [CH2]C(N)=O, 4.036
- C-H: N=C([CH]C(N)=O)C(N)=O + [H], 3.865
- C-C: N=[C]CC(N)=O + N[C]=O, 3.830
- C-C: [CH2]C(=N)C(N)=O + N[C]=O, 3.454

**CSCC(=O)Nc1cccc(S)c1**

- C-H: CSCC(=O)Nc1[c]ccc(S)c1 + [H], 4.943
- C-H: CSCC(=O)Nc1cc[c]c(S)c1 + [H], 4.943
- C-H: CSCC(=O)Nc1[c]c(S)ccc1 + [H], 4.910
- C-H: CSCC(=O)Nc1c[c]cc(S)c1 + [H], 4.896
- C-N: CSCC([NH])=O + Sc1c[c]ccc1, 4.875
- N-H: CSCC(=O)[N]c1cccc(S)c1 + [H], 4.286
- C-H: [CH2]SCC(=O)Nc1cccc(S)c1 + [H], 4.124
- C-H: CS[CH]C(=O)Nc1cccc(S)c1 + [H], 3.881
- C-S: CSCC(=O)Nc1c[c]ccc1 + [SH], 3.817
- C-N: CSC[C]=O + [NH]c1cccc(S)c1, 3.741
- C-C: [CH2]SC + O=[C]Nc1cccc(S)c1, 3.552
- S-H: CSCC(=O)Nc1cccc([S])c1 + [H], 3.504
- C-S: [CH3] + O=C(C[S])Nc1cccc(S)c1, 3.246
- C-S: C[S] + [CH2]C(=O)Nc1cccc(S)c1, 3.079